## Enthalpies of isomers (computed, isolated molecules, 298.15 K)

### C12H27BN2O5S (±1.3 kJ/mol)

| isomer | enthalpy above the lowest of these (kJ/mol) |
| --- | --- |
| CC(C)(C)CCO[C@@H]1C[C@@H](B(O)O)[C@@H](CN)[C@H]1S(N)(=O)=O | 17 |
| CC(C)(C)CCO[C@@H]1C[C@@H](B(O)O)[C@H](CN)[C@H]1S(N)(=O)=O | 5 |
| CC(C)(C)CCO[C@@H]1C[C@@H](B(O)O)[C@@H](CN)[C@@H]1S(N)(=O)=O | 0 |
| CC(C)(C)CCO[C@@H]1C[C@@H](B(O)O)[C@H](CN)[C@@H]1S(N)(=O)=O | 0 |

### C8H8N2O2 (±0.9 kJ/mol)

| isomer | enthalpy above the lowest of these (kJ/mol) |
| --- | --- |
| O=[N+]([O-])C/N=C\c1ccccc1 | 21 |
| O=[N+]([O-])C/N=C/c1ccccc1 | 0 |

### C11H14OS (±1 kJ/mol)

| isomer | enthalpy above the lowest of these (kJ/mol) |
| --- | --- |
| S[C@@H]1CO[C@@H](Cc2ccccc2)C1 | 1 |
| S[C@@H]1CO[C@H](Cc2ccccc2)C1 | 0 |

### C5H9BrO (±0.7 kJ/mol)

| isomer | enthalpy above the lowest of these (kJ/mol) |
| --- | --- |
| CC[C@@H](Br)[C@H]1CO1 | 5 |
| CC[C@@H](Br)[C@@H]1CO1 | 0 |

### C9H12 (±0.8 kJ/mol)

| isomer | enthalpy above the lowest of these (kJ/mol) |
| --- | --- |
| C#C/C=C/C1CCCC1 | 1 |
| C#C/C=C\C1CCCC1 | 0 |

### C6H12ClOP (±0.8 kJ/mol)

| isomer | enthalpy above the lowest of these (kJ/mol) |
| --- | --- |
| CP(C)/C=C\OCCCl | 12 |
| CP(C)/C=C/OCCCl | 0 |

### C9H8O3 (±2 kJ/mol)

| isomer | enthalpy above the lowest of these (kJ/mol) |
| --- | --- |
| COC(=O)CC#Cc1ccco1 | 220 |
| C=CCC(=O)C(=O)c1ccco1 | 167 |
| C=CC(=O)CC(=O)c1ccco1 | 141 |
| CC(=O)Oc1ccccc1C=O | 0 |

### C5H9BO3S (±1.9 kJ/mol)

| isomer | enthalpy above the lowest of these (kJ/mol) |
| --- | --- |
| CS[C@@H](C=O)/C=C/B(O)O | 54 |
| CS/C=C/C(=O)CB(O)O | 0 |